## Conformers of OC/C(=N\c1cnns1)c1sc(B(O)O)c(F)c1O, computed (isolated molecules, atoms numbered as in the SMILES, hydrogens last, from a machine-learned potential, ±0.004 eV)

{"conformer": "1", "shape": "H20-O1-C2-C3 179°; O1-C2-C3-N4 -81°; C3-N4-C5-C6 -148°; C2-C3-C10-S11 0°; S11-C12-B13-O14 0°; hydrogen bond O19-H···N4 1.82 Å", "delta_e_ev": 0.000}
{"conformer": "2", "shape": "H20-O1-C2-C3 -71°; O1-C2-C3-N4 152°; C3-N4-C5-C6 70°; C2-C3-C10-S11 1°; S11-C12-B13-O14 0°; hydrogen bond O19-H···N4 1.78 Å", "delta_e_ev": 0.010}
{"conformer": "3", "shape": "H20-O1-C2-C3 -83°; O1-C2-C3-N4 52°; C3-N4-C5-C6 -135°; C2-C3-C10-S11 1°; S11-C12-B13-O14 -1°; hydrogen bond O19-H···N4 1.81 Å", "delta_e_ev": 0.019}
{"conformer": "4", "shape": "H20-O1-C2-C3 67°; O1-C2-C3-N4 83°; C3-N4-C5-C6 145°; C2-C3-C10-S11 -2°; S11-C12-B13-O14 0°; hydrogen bond O19-H···N4 1.82 Å", "delta_e_ev": 0.180}
{"conformer": "5", "shape": "H20-O1-C2-C3 78°; O1-C2-C3-N4 -78°; C3-N4-C5-C6 88°; C2-C3-C10-S11 0°; S11-C12-B13-O14 1°; hydrogen bond O19-H···N4 1.84 Å", "delta_e_ev": 0.229}